## Computed electron affinities of radicals (gas phase, 298.15 K, ±0.4 kcal/mol)

radical                anion                   electron affinity (kcal/mol)
C[Si](C)(C)CC([NH])=N  C[Si](C)(C)CC(=N)[NH-]  51.0
N#C[CH]CC(=N)N         N#C[CH-]CC(=N)N         44.0
N#CCCC([NH])=N         N#CCCC(=N)[NH-]         60.7